## Computed geometry of CN(c1[nH]nc2nccnc12)[C@H]1CC[C@@H]2CCC[C@@H]2N1, C14H20N6 (gas phase, Å, at the energy minimum)

Rotational constants (GHz): 0.954, 0.176, 0.155

40
CN(c1[nH]nc2nccnc12)[C@H]1CC[C@@H]2CCC[C@@H]2N1 C14H20N6
N 1.2643 -0.7829 -0.2810
H -0.7975 -2.4640 -0.8503
H -2.9842 -2.1873 0.5899
C 3.5847 1.7081 0.9504
C -0.9504 -1.4433 -1.2134
N 2.4825 2.0113 1.6334
C -2.9731 -1.1450 0.2602
H -1.9563 1.6313 0.1955
H -4.1452 1.4772 -0.5298
N -0.6556 -0.4608 1.0482
H -2.5682 -0.0769 -1.5683
C -2.5794 1.1502 0.9488
H 6.6786 2.3464 0.3238
N 4.7707 2.3599 1.0593
H -4.8066 -0.8060 1.3326
H -2.4892 1.7441 1.8561
H 0.6660 1.0128 1.5735
C -4.3404 -0.4832 0.4001
N 1.5926 1.0957 1.1747
C 3.3972 0.6018 0.0647
H -2.3368 -0.5627 2.2230
H -3.0030 -1.7566 -1.8057
C -0.1674 -0.4765 -0.3351
H 6.3528 0.4282 -1.2088
H -4.7351 1.5467 1.1131
C 5.7057 1.8713 0.2818
H 1.7779 -0.7867 -2.3518
C 2.0531 0.2271 0.2547
H 2.9051 -1.5917 -1.2649
H -0.3693 -1.3397 1.4667
H 1.3637 -2.3650 -1.6448
H -0.5952 -1.3970 -2.2421
C 5.5214 0.7645 -0.6031
N 4.3842 0.1193 -0.7276
C 1.8530 -1.4151 -1.4580
H -0.3081 0.5371 -0.7397
C -2.1025 -0.2925 1.1915
C -4.0385 1.0293 0.4571
C -2.4322 -1.0846 -1.1635
H -5.0194 -0.7450 -0.4113